Computed enthalpies of homolysis of Cc1cc(B(O)O)co1 (gas phase, 298.15 K, machine-learned potential, ±0.02 eV):

bond: radicals formed | enthalpy of homolysis (eV)
B-O: Cc1cc([B]O)co1 + [OH] (hydroxyl radical) | 6.314
C-B: Cc1c[c]co1 + O[B]O | 5.413
C-H: Cc1[c]c(B(O)O)co1 + [H] (hydrogen atom) | 5.196
C-H: Cc1cc(B(O)O)[c]o1 + [H] (hydrogen atom) | 5.172
O-H: Cc1cc(B([O])O)co1 + [H] (hydrogen atom) | 4.916
C-C: [CH3] (methyl radical) + OB(O)c1c[c]oc1 | 4.810
C-H: [CH2]c1cc(B(O)O)co1 + [H] (hydrogen atom) | 3.692